Calculated geometry (gas phase, Å, at the energy minimum):

33
C13H20
H -2.1962 1.3796 -1.8454
H -2.6969 -1.7508 0.9872
H 0.0280 2.7845 -3.4131
H 2.3544 -2.0652 0.2381
H -1.1361 -2.3309 3.5501
H 0.7606 -2.8141 1.9285
H 2.9040 2.7221 0.3174
C 0.5612 0.1696 -1.3497
H -0.0939 -0.5512 -1.8272
H -0.4626 1.1154 -3.6376
C 0.5619 1.4891 -1.8062
C -1.6680 -2.0817 0.8437
C 1.3803 -0.2478 -0.3047
H 0.7821 -2.2858 -0.4995
C 2.2411 2.0060 -0.1484
H -0.7389 -0.2306 1.3719
C 0.7240 -1.7700 1.6017
H 2.8776 0.3842 1.1009
H -1.4359 -1.9885 -0.2164
C -1.7683 2.2450 -2.3509
C 1.3393 -1.6645 0.2026
C -0.3807 1.9140 -2.8984
H 1.3463 -1.2027 2.2992
H -2.1821 -0.9380 3.2781
H -1.6179 -3.1405 1.1080
C -1.1627 -1.3080 3.1686
H 1.4258 3.4332 -1.5318
H -1.7101 3.0570 -1.6271
C 2.2260 0.6900 0.2919
H -0.5118 -0.6995 3.7967
C 1.4105 2.4056 -1.1916
H -2.4461 2.5447 -3.1493
C -0.7148 -1.2701 1.7128
SMILES: CCc1cccc(CCC(C)C)c1

37
C17H20
C -2.2679 -0.6202 -0.5280
H -1.9016 3.2395 3.2206
H 2.6122 -1.7519 2.2224
H 3.4731 -0.3782 2.9266
H -3.6522 3.3611 1.4721
H 0.0471 -1.8384 -3.1905
C -0.6345 0.5725 -2.1008
C 3.3994 -0.3661 0.7546
H 1.8535 -0.1618 2.2589
H 3.5973 0.7049 0.6854
H -0.3363 1.3205 3.2526
H -3.2625 -1.0713 -0.5039
H 3.4896 -2.6284 -0.7705
C 2.6602 -1.9850 -1.0358
C -3.0557 1.5315 0.5286
C 2.4852 -0.7766 -0.3676
C -1.0999 1.3857 2.4892
H -0.5119 -0.4471 1.5370
C 2.8016 -0.6831 2.1245
H -1.5540 -1.4125 -0.2970
H -0.5969 1.4675 -1.4774
C -1.9777 2.4627 2.4729
C -2.0018 -0.0963 -1.9416
C -2.1755 0.4472 0.5302
C 1.4104 0.0372 -0.7306
H -0.5258 0.9031 -3.1364
C 0.7204 -1.5397 -2.3971
H -2.7749 0.6244 -2.2168
H -2.0884 -0.9283 -2.6435
C 0.5200 -0.3247 -1.7374
H -3.8260 1.5919 -0.2303
H 4.3578 -0.8753 0.6458
C 1.7818 -2.3633 -2.0477
H 1.9311 -3.2994 -2.5682
C -1.2008 0.3876 1.5244
C -2.9597 2.5310 1.4888
H 1.2631 0.9790 -0.2135
SMILES: CCc1cccc(CCCc2ccccc2)c1

24
C10H13F
H -1.7167 -0.7261 2.2093
C -2.4564 -2.2133 0.8376
C -0.2609 -1.0069 0.6774
H 2.6021 -1.9369 -0.8933
C 0.8229 -1.7965 0.2964
H 0.9277 -2.7923 0.7080
H 2.1925 2.9078 -0.2716
H -2.9337 -1.5043 0.1619
H 0.8948 2.2505 -2.2868
C -1.3178 -1.5418 1.6042
C 1.7661 -1.3154 -0.6042
C 0.5591 0.7693 -0.7721
C 1.6357 -0.0380 -1.1363
H -0.6079 2.4603 -1.3907
H 2.3693 0.3340 -1.8402
H -2.0788 -3.0408 0.2378
H 0.6753 3.1305 0.6238
C 1.1326 3.1435 -0.3655
C -0.3752 0.2724 0.1351
H -0.8677 -2.2585 2.2923
H -1.2166 0.8943 0.4221
H -3.2135 -2.6008 1.5180
C 0.4397 2.1733 -1.2994
F 1.0276 4.4356 -0.8637
SMILES: CCc1cccc(CCF)c1

34
C16H18
H -1.1913 -1.6726 1.5240
C 1.0593 -0.1266 1.9434
C 1.8711 2.0642 0.4075
H 2.0607 -0.3555 -1.9471
H 2.6760 1.2907 -2.0444
C -1.4974 0.6991 -1.0660
C -2.5750 -0.0939 -0.6869
H 0.8013 -1.1538 3.7943
C 1.6547 2.2100 1.7718
H 2.1894 2.9138 -0.1842
H -2.1125 -2.6764 -2.8267
H 0.7511 1.0405 -3.5241
C -0.9415 -1.5041 2.5713
C 1.6855 0.8258 -0.2085
H 1.8069 3.1714 2.2428
H -3.2347 0.2383 0.1025
H 1.0825 1.2366 3.5993
C -0.8665 -0.9348 -2.7036
C -0.6313 0.2907 -2.0799
C -1.9415 -1.7328 -2.3273
C 0.5638 -1.3025 2.7400
H -1.3170 1.6408 -0.5631
H -3.6396 -1.9291 -1.0257
H -1.2909 -2.3578 3.1512
H 1.1301 -1.2184 0.0995
C 1.2843 -0.2546 0.5726
C 0.5673 1.1187 -2.4511
H 0.3696 2.1689 -2.2294
H -1.4849 -0.6189 2.9017
H -0.2038 -1.2640 -3.4946
C 1.8382 0.6833 -1.6967
H 1.0886 -2.2038 2.4186
C -2.8001 -1.3132 -1.3165
C 1.2478 1.1198 2.5357
SMILES: CCc1cccc(CCc2ccccc2)c1